Acidities of CC(C)CC(C)CCN (calculated, isolated molecules, 298.15 K, ±0.02 eV)

ion formed	atom	deprotonation enthalpy (eV)
CC(C)CC(C)CC[NH-]	N	17.034